Computed conformers (isolated molecules, atoms numbered as in the SMILES, hydrogens last, ±0.1 kcal/mol)

**C=C(C)Cc1cccc(C(N)=O)c1**

| conformer | shape | relative energy (kcal/mol) |
| --- | --- | --- |
| 1 | C1-C2-C4-C5 -116°; C2-C4-C5-C6 -114°; C8-C9-C10-N11 161°; C9-C10-N11-H24 -21° | 0.00 |
| 2 | C1-C2-C4-C5 116°; C2-C4-C5-C6 -71°; C8-C9-C10-N11 -21°; C9-C10-N11-H24 -22° | 0.08 |
| 3 | C1-C2-C4-C5 -116°; C2-C4-C5-C6 -127°; C8-C9-C10-N11 -162°; C9-C10-N11-H24 172° | 0.13 |
| 4 | C1-C2-C4-C5 116°; C2-C4-C5-C6 -72°; C8-C9-C10-N11 18°; C9-C10-N11-H24 21° | 0.14 |
| 5 | C1-C2-C4-C5 3°; C2-C4-C5-C6 -93°; C8-C9-C10-N11 159°; C9-C10-N11-H24 -22° | 0.33 |

**C=C(C)Cc1cccc(CC#N)c1**

| conformer | shape | relative energy (kcal/mol) |
| --- | --- | --- |
| 1 | C1-C2-C4-C5 -119°; C2-C4-C5-C6 65°; C8-C9-C10-C11 -163° | 0.00 |
| 2 | C1-C2-C4-C5 -115°; C2-C4-C5-C6 -120°; C8-C9-C10-C11 -14° | 0.05 |
| 3 | C1-C2-C4-C5 114°; C2-C4-C5-C6 -70°; C8-C9-C10-C11 2° | 0.19 |
| 4 | C1-C2-C4-C5 118°; C2-C4-C5-C6 126°; C8-C9-C10-C11 -92° | 0.51 |
| 5 | C1-C2-C4-C5 -117°; C2-C4-C5-C6 -111°; C8-C9-C10-C11 -92° | 0.57 |

**C=C(C)Cc1cccc(OC(C)=O)c1**

| conformer | shape | relative energy (kcal/mol) |
| --- | --- | --- |
| 1 | C1-C2-C4-C5 -121°; C2-C4-C5-C6 -137°; C8-C9-O10-C11 120°; C9-O10-C11-C12 -180° | 0.00 |
| 2 | C1-C2-C4-C5 -117°; C2-C4-C5-C6 73°; C8-C9-O10-C11 -120°; C9-O10-C11-C12 -180° | 0.05 |
| 3 | C1-C2-C4-C5 -117°; C2-C4-C5-C6 64°; C8-C9-O10-C11 -120°; C9-O10-C11-C12 179° | 0.11 |
| 4 | C1-C2-C4-C5 -117°; C2-C4-C5-C6 -121°; C8-C9-O10-C11 67°; C9-O10-C11-C12 180° | 0.19 |
| 5 | C1-C2-C4-C5 -117°; C2-C4-C5-C6 -108°; C8-C9-O10-C11 -119°; C9-O10-C11-C12 180° | 0.30 |

**C=C(C)c1cccc(CC(C)C)c1**

| conformer | shape | relative energy (kcal/mol) |
| --- | --- | --- |
| 1 | C1-C2-C4-C5 150°; C7-C8-C9-C10 -78°; C8-C9-C10-C11 -62° | 0.00 |
| 2 | C1-C2-C4-C5 -151°; C7-C8-C9-C10 -73°; C8-C9-C10-C11 175° | 0.04 |
| 3 | C1-C2-C4-C5 -29°; C7-C8-C9-C10 -77°; C8-C9-C10-C11 175° | 0.05 |
| 4 | C1-C2-C4-C5 28°; C7-C8-C9-C10 -103°; C8-C9-C10-C11 -175° | 0.08 |
| 5 | C1-C2-C4-C5 150°; C7-C8-C9-C10 -106°; C8-C9-C10-C11 61° | 0.08 |

**C=C(C)c1cccc(Cc2ccco2)c1**

| conformer | shape | relative energy (kcal/mol) |
| --- | --- | --- |
| 1 | C1-C2-C4-C5 150°; C7-C8-C9-C10 -94°; C8-C9-C10-C11 0° | 0.00 |
| 2 | C1-C2-C4-C5 -29°; C7-C8-C9-C10 -91°; C8-C9-C10-C11 1° | 0.01 |
| 3 | C1-C2-C4-C5 -153°; C7-C8-C9-C10 -89°; C8-C9-C10-C11 0° | 0.05 |
| 4 | C1-C2-C4-C5 -153°; C7-C8-C9-C10 -84°; C8-C9-C10-C11 -1° | 0.06 |
| 5 | C1-C2-C4-C5 -29°; C7-C8-C9-C10 -145°; C8-C9-C10-C11 -112° | 0.27 |

**C=CCCc1cccc(C2CC2)c1**

| conformer | shape | relative energy (kcal/mol) |
| --- | --- | --- |
| 1 | C1-C2-C3-C4 -117°; C2-C3-C4-C5 -179°; C3-C4-C5-C6 90°; C8-C9-C10-C11 -144° | 0.00 |
| 2 | C1-C2-C3-C4 -117°; C2-C3-C4-C5 -179°; C3-C4-C5-C6 89°; C8-C9-C10-C11 -35° | 0.02 |
| 3 | C1-C2-C3-C4 -118°; C2-C3-C4-C5 -179°; C3-C4-C5-C6 -93°; C8-C9-C10-C11 126° | 0.97 |
| 4 | C1-C2-C3-C4 -117°; C2-C3-C4-C5 -179°; C3-C4-C5-C6 -90°; C8-C9-C10-C11 -127° | 0.98 |
| 5 | C1-C2-C3-C4 117°; C2-C3-C4-C5 179°; C3-C4-C5-C6 -89°; C8-C9-C10-C11 -126° | 0.98 |